Calculated positions (Å) and forces (meV/Å, ±9), a distorted molecule. Atoms in the order of the SMILES, hydrogens last

CN(CCl)C(=O)O

Energy above the relaxed shape: 4143 meV

Positions:
C1 -0.217 -0.857 1.198
N2 0.250 0.139 0.184
C3 0.901 -0.687 -0.717
Cl4 -0.087 -1.722 -1.958
C5 -0.271 1.224 0.226
O6 -1.208 1.693 0.808
O7 0.007 1.860 -1.087
H8 -0.851 -0.279 1.999
H9 0.425 -1.364 1.773
H10 -1.151 -1.569 0.963
H11 1.593 -1.322 -0.453
H12 1.344 0.175 -1.582
H13 -0.343 2.666 -1.189

Forces:
C1 -7516 2676 1572
N2 3348 -13504 4203
C3 -1114 7450 -8716
Cl4 -14 586 1254
C5 -5812 10233 -6224
O6 429 43 2161
O7 3195 -5353 1606
H8 1488 -498 -1283
H9 3266 -1707 1189
H10 2449 1360 -863
H11 3288 -2927 2306
H12 -704 -2854 2569
H13 -2303 4497 227